Computed bond lengths and angles (gas phase, atoms numbered as in the SMILES, hydrogens last):

N#CC(N)(N)CCCl

| bond | length (Å) |
| --- | --- |
| N1#C2 | 1.157 |
| C2-C3 | 1.488 |
| C3-N4 | 1.449 |
| C3-N5 | 1.459 |
| C3-C6 | 1.531 |
| C6-C7 | 1.514 |
| C7-Cl8 | 1.785 |

| angle | value (degrees) |
| --- | --- |
| N1-C2-C3 | 177.1 |
| C2-C3-N4 | 107.0 |
| C2-C3-N5 | 111.4 |
| C2-C3-C6 | 109.4 |
| N4-C3-N5 | 111.9 |
| N4-C3-C6 | 109.5 |
| N5-C3-C6 | 107.6 |
| C3-C6-C7 | 113.0 |
| C6-C7-Cl8 | 109.7 |

C=C(C)CC(=O)Cc1ccc(F)cc1

| bond | length (Å) |
| --- | --- |
| C1=C2 | 1.335 |
| C2-C3 | 1.499 |
| C2-C4 | 1.507 |
| C4-C5 | 1.518 |
| C5=O6 | 1.211 |
| C5-C7 | 1.521 |
| C7-C8 | 1.512 |
| C8:C9 | 1.396 |
| C9:C10 | 1.389 |
| C10:C11 | 1.383 |
| C11-F12 | 1.344 |
| C11:C13 | 1.382 |
| C13:C14 | 1.391 |
| C14:C8 | 1.392 |

| angle | value (degrees) |
| --- | --- |
| C1-C2-C3 | 122.6 |
| C1-C2-C4 | 121.4 |
| C3-C2-C4 | 116.0 |
| C2-C4-C5 | 112.7 |
| C4-C5-O6 | 121.8 |
| C4-C5-C7 | 117.4 |
| O6-C5-C7 | 120.8 |
| C5-C7-C8 | 110.4 |
| C7-C8-C9 | 120.3 |
| C7-C8-C14 | 120.8 |
| C9-C8-C14 | 118.9 |
| C8-C9-C10 | 120.8 |
| C9-C10-C11 | 118.6 |
| C10-C11-F12 | 118.9 |

C=C(Cc1sc(CO)cc1/C(O)=N/O)[N+](=O)[O-]

| bond | length (Å) |
| --- | --- |
| C1=C2 | 1.326 |
| C2-C3 | 1.504 |
| C3-C4 | 1.496 |
| C4:S5 | 1.713 |
| S5:C6 | 1.721 |
| C6-C7 | 1.495 |
| C7-O8 | 1.419 |
| C6:C9 | 1.365 |
| C9:C10 | 1.426 |
| C10-C11 | 1.460 |
| C11-O12 | 1.342 |
| C11=N13 | 1.285 |
| N13-O14 | 1.413 |
| C2-N15 | 1.472 |
| N15=O16 | 1.221 |
| N15-O17 | 1.224 |
| C10:C4 | 1.377 |

| angle | value (degrees) |
| --- | --- |
| C1-C2-C3 | 127.3 |
| C1-C2-N15 | 117.7 |
| C3-C2-N15 | 115.0 |
| C2-C3-C4 | 111.3 |
| C3-C4-S5 | 120.8 |
| C3-C4-C10 | 128.3 |
| S5-C4-C10 | 110.9 |
| C4-S5-C6 | 92.8 |
| S5-C6-C7 | 121.6 |
| S5-C6-C9 | 110.7 |
| C7-C6-C9 | 127.6 |
| C6-C7-O8 | 113.0 |
| C6-C9-C10 | 113.1 |
| C9-C10-C11 | 122.4 |

C=C(Cc1sc(CO)cc1/C(O)=N\O)[N+](=O)[O-]

| bond | length (Å) |
| --- | --- |
| C1=C2 | 1.327 |
| C2-C3 | 1.501 |
| C3-C4 | 1.498 |
| C4:S5 | 1.712 |
| S5:C6 | 1.720 |
| C6-C7 | 1.495 |
| C7-O8 | 1.418 |
| C6:C9 | 1.364 |
| C9:C10 | 1.428 |
| C10-C11 | 1.465 |
| C11-O12 | 1.355 |
| C11=N13 | 1.278 |
| N13-O14 | 1.407 |
| C2-N15 | 1.479 |
| N15=O16 | 1.224 |
| N15-O17 | 1.220 |
| C10:C4 | 1.377 |

| angle | value (degrees) |
| --- | --- |
| C1-C2-C3 | 128.8 |
| C1-C2-N15 | 117.5 |
| C3-C2-N15 | 113.7 |
| C2-C3-C4 | 112.6 |
| C3-C4-S5 | 119.4 |
| C3-C4-C10 | 129.7 |
| S5-C4-C10 | 110.9 |
| C4-S5-C6 | 92.8 |
| S5-C6-C7 | 121.6 |
| S5-C6-C9 | 110.8 |
| C7-C6-C9 | 127.6 |
| C6-C7-O8 | 113.0 |
| C6-C9-C10 | 113.1 |
| C9-C10-C11 | 124.4 |